Geometry, computed (gas phase, Å, at the energy minimum)

NNc1ccc(NC(=O)c2cnccn2)c(CO)c1, C12H13N5O2

32
NNc1ccc(NC(=O)c2cnccn2)c(CO)c1
H -5.840 1.242 3.118
C 2.905 -0.720 -1.628
C 1.216 -1.424 -0.041
N -0.716 0.027 0.401
H -2.588 -1.225 3.734
H 5.082 -1.787 -0.868
H -4.783 2.101 1.019
C 2.409 -1.653 -0.722
H 0.835 2.632 -2.058
O -1.068 1.819 -1.828
H 4.787 -2.768 -2.146
C -2.513 -0.004 1.970
H 2.549 1.199 -2.530
C -4.875 0.876 2.794
H 0.848 -2.152 0.662
N -4.286 -0.043 3.560
C 0.270 2.004 -1.366
H -1.337 0.698 -0.037
H -1.030 1.284 -2.624
O -0.602 -1.384 2.210
N -3.105 0.916 1.208
H 4.506 -0.088 -2.680
C -1.172 -0.535 1.545
N 5.047 -1.828 -1.883
H 2.939 -2.578 -0.546
C -4.290 1.354 1.626
N 4.067 -0.941 -2.375
C 0.997 0.707 -1.151
C 0.501 -0.250 -0.248
C 2.177 0.457 -1.832
H 0.170 2.546 -0.426
C -3.099 -0.481 3.141

Rotational constants (GHz): 0.970, 0.173, 0.149

NNc1ccc(NS(=O)(=O)[C@]23NCSC[C@@H]2CCCCO3)cc1, C14H22N4O3S2

45
NNc1ccc(NS(=O)(=O)[C@]23NCSC[C@@H]2CCCCO3)cc1
H 2.319 -4.786 3.347
C -0.386 1.459 -0.663
C 2.353 -3.001 1.530
H -0.015 -1.477 -1.979
H 1.637 3.857 -1.943
O -1.264 0.876 1.837
H 1.937 1.737 1.487
C -3.189 -0.069 -1.677
H -3.822 1.797 -0.843
H -4.144 -0.525 -1.413
C -2.102 -1.135 -1.607
H 3.719 -4.458 1.240
O -0.181 0.082 -0.741
C 3.099 -2.031 0.853
C 2.701 -0.705 0.863
S -0.649 4.359 -2.014
H -1.876 3.772 -0.018
N 0.703 2.111 -1.337
H -2.852 3.760 -1.492
N 1.198 1.061 1.597
H -1.609 1.804 -2.307
H 3.985 -2.324 0.304
N 2.739 -4.343 1.438
H -3.285 0.277 -2.711
H -0.622 -0.024 -2.771
C 1.217 -2.601 2.234
S -0.268 1.671 1.196
C 1.567 -0.312 1.571
C -1.726 1.953 -1.230
H 0.623 -3.328 2.767
H -0.039 -0.960 2.821
C -1.897 3.463 -1.060
C -2.949 1.144 -0.779
H 3.277 0.030 0.316
O -0.160 3.073 1.472
H 0.961 3.962 -0.302
C -0.694 -0.634 -1.868
H -2.101 -1.604 -0.621
C 0.836 -1.263 2.268
H -2.321 -1.918 -2.337
N 2.348 -5.249 2.444
H 1.573 1.670 -1.064
H -2.859 0.837 0.260
H 1.415 -5.577 2.234
C 0.804 3.567 -1.305

Rotational constants (GHz): 0.441, 0.141, 0.129

NNc1ccc(O[C@H]2N[C@H]3[C@H](S)[C@H](S)CC[C@H]([N+](=O)[O-])[C@H]3S2)o1, C12H18N4O4S3

41
NNc1ccc(O[C@H]2N[C@H]3[C@H](S)[C@H](S)CC[C@H]([N+](=O)[O-])[C@H]3S2)o1
C 0.402 -0.389 3.090
H -2.382 2.919 -3.704
C 0.999 -2.130 0.319
O 0.071 -4.472 1.434
N -1.683 4.774 -1.571
C 1.540 -0.718 -0.096
H 0.655 -0.302 4.146
S 3.162 -0.185 2.618
H 2.627 -0.753 -0.035
C -1.897 0.766 -3.198
H 1.472 1.378 2.664
C 1.456 0.356 2.278
H -1.231 4.702 -2.478
S 1.802 2.014 0.179
O -1.310 1.257 -1.093
O -1.122 -0.970 -1.603
C -1.451 0.264 -2.029
C -0.168 -2.152 1.312
S 0.541 -2.968 -1.232
H 1.111 -2.436 3.007
N -1.615 3.534 -0.897
C 0.208 -1.369 -1.988
H 1.808 -2.715 0.752
H 1.995 -0.482 -2.086
C -1.666 2.413 -1.707
N 1.175 -0.443 -1.498
H -0.815 3.515 -0.278
C -2.036 2.190 -2.995
H -2.659 4.985 -1.728
H 2.994 -1.488 2.368
H -0.999 -1.539 0.970
H -2.108 0.204 -4.089
H -0.550 0.129 2.940
H -0.582 -2.242 3.401
O -1.942 -3.668 1.358
C 1.087 0.450 0.788
H 0.004 0.554 0.716
H 0.260 -1.443 -3.073
C 0.216 -1.860 2.763
N -0.730 -3.552 1.351
H 1.364 1.871 -1.077

Rotational constants (GHz): 0.287, 0.173, 0.133

NNc1ccc(O[C@H]2N[C@H]3[C@H](S)[C@H](S)CC[C@H]([N+](=O)[O-])[C@@H]3S2)o1, C12H18N4O4S3

41
NNc1ccc(O[C@H]2N[C@H]3[C@H](S)[C@H](S)CC[C@H]([N+](=O)[O-])[C@@H]3S2)o1
H 2.346 2.415 2.441
H -2.886 3.063 2.316
C 2.039 -0.831 -1.414
O 0.925 0.034 3.219
H -0.345 -1.995 -2.604
C 0.163 -1.551 0.265
S 2.553 -0.957 1.287
H 1.728 -0.848 -3.518
C 0.434 3.047 1.399
N -1.926 2.555 0.618
C -1.081 -0.237 -1.581
H 1.231 0.623 -2.713
H 1.497 -1.873 3.233
S -2.180 -2.584 -0.470
O 1.784 -3.126 -1.818
C -1.191 -1.063 -0.298
N 0.070 -1.632 1.722
C 1.325 2.220 2.167
H -0.306 -2.505 2.052
N 2.577 -2.233 -1.554
C -0.258 -0.912 -2.680
C -0.732 2.358 1.309
H 0.385 -2.536 -0.153
H 1.075 0.409 -0.002
H 0.633 4.018 0.981
C 1.195 -1.181 2.454
H -2.967 1.134 -1.243
C 1.202 -0.468 -2.641
H -3.404 1.688 1.609
O -0.649 1.176 1.975
N -3.110 2.637 1.421
H 2.944 -0.227 -1.418
H -1.648 -0.447 0.472
H -0.651 -0.630 -3.657
S -2.712 0.257 -2.226
H -0.603 0.708 -1.310
C 1.361 -0.643 -0.054
H -1.869 3.388 0.052
O 3.778 -2.382 -1.406
C 0.619 1.113 2.497
H -3.347 -1.984 -0.730

Rotational constants (GHz): 0.259, 0.215, 0.155

NNc1ccc(O[C@H]2N[C@H]3[C@H](S)[C@H](S)CC[C@@H]([N+](=O)[O-])[C@H]3S2)o1, C12H18N4O4S3

41
NNc1ccc(O[C@H]2N[C@H]3[C@H](S)[C@H](S)CC[C@@H]([N+](=O)[O-])[C@H]3S2)o1
H -1.618 -2.412 -0.507
S -0.033 2.553 -0.775
H 3.815 -0.051 1.424
C 0.398 0.196 -1.943
H -3.479 -0.821 -0.146
H -0.782 -1.229 -4.755
C -2.106 -1.926 -1.355
C -0.800 1.026 -1.384
C 0.268 -1.322 -2.071
O -1.783 0.337 1.949
C 2.292 0.162 3.092
N -1.203 0.019 0.921
H -0.651 -0.413 4.444
H 2.165 2.409 -1.775
H -2.433 1.314 -0.061
H 2.504 -1.177 -2.811
H -0.540 1.668 3.619
H 2.510 -0.607 3.807
H -0.924 -2.914 -2.799
O 1.266 1.891 2.094
C 1.282 1.063 3.170
N 0.284 1.326 4.098
N 1.606 0.481 -1.185
H 0.541 0.596 -2.949
H -0.365 0.515 5.775
C -1.808 0.482 -0.375
O 2.514 2.199 0.168
S 1.505 -1.944 -3.265
N 0.026 0.187 4.905
H 1.556 0.013 -0.282
H -2.923 -2.580 -1.662
O -0.210 -0.692 0.882
C 2.302 1.487 1.295
H -3.266 -0.156 -1.749
C -1.090 -1.879 -2.499
H 0.497 -1.773 -1.106
H -1.422 1.284 -2.242
S -1.826 -1.034 -3.940
C -2.732 -0.610 -0.912
C 1.703 1.887 -0.944
C 2.961 0.446 1.848

Rotational constants (GHz): 0.361, 0.162, 0.143

NNc1ccc(S(=O)(=O)[C@]2([N+](=O)[O-])CCCCCN2)cc1, C12H18N4O4S

39
NNc1ccc(S(=O)(=O)[C@]2([N+](=O)[O-])CCCCCN2)cc1
H -0.351 -0.015 -0.955
O 1.179 2.218 1.841
H -2.614 1.276 -1.505
N -1.147 0.218 -0.377
H -4.841 -0.065 1.257
C 3.579 -0.132 -0.860
O 0.367 2.153 -1.482
C -0.849 1.355 0.390
C -3.555 -0.351 -0.426
H -1.551 2.478 2.054
H 2.299 -3.219 -0.209
H 3.732 -4.124 -1.966
H -4.507 1.403 0.365
H 4.381 0.344 -1.408
H -2.526 2.643 0.626
H -3.462 1.298 2.634
S 0.559 0.966 1.526
H 5.176 -1.792 -1.929
O -0.534 3.662 -0.213
C 3.445 -1.530 -0.907
C 2.413 -2.146 -0.188
C 1.669 0.006 0.583
H 4.497 -3.872 -0.535
C -1.991 1.912 1.234
C 1.529 -1.377 0.554
N 4.315 -2.254 -1.695
C 2.699 0.632 -0.124
O -0.003 0.142 2.553
H -4.376 -0.497 -1.131
N 4.496 -3.634 -1.522
C -4.049 0.485 0.747
N -0.295 2.511 -0.516
H 0.735 -1.842 1.120
C -2.380 0.256 -1.175
H -2.186 -0.326 -2.074
H -2.435 -0.017 2.108
C -2.973 0.864 1.761
H -3.249 -1.338 -0.074
H 2.804 1.706 -0.078

Rotational constants (GHz): 0.511, 0.187, 0.173